**Calculated enthalpies of isomers (gas phase, 298.15 K)**

**C7H7NO3 (±0.2 kcal/mol)**

isomer: enthalpy above the lowest of these (kcal/mol)
CC#CCC(=O)/C=C/[N+](=O)[O-]: 0.0
CC#CCC(=O)/C=C\[N+](=O)[O-]: 3.0

**C7H15O4P (±0.5 kcal/mol)**

COC(CC(=O)O)(OC)P(C)C: 79.0
COC(=O)C[C@@H](O)CP(C)(C)=O: 26.9
CC(C)[C@@H]1CO[C@@H](P(=O)(O)O)C1: 0.0

**C14H10Cl2O (±0.3 kcal/mol)**

Clc1ccc([C@@H]2O[C@H]2c2ccc(Cl)cc2)cc1: 0.0
Clc1ccc([C@H]2O[C@H]2c2ccc(Cl)cc2)cc1: 1.5

**C16H16 (±0.3 kcal/mol)**

c1ccc(C[C@@H]2C[C@@H]2c2ccccc2)cc1: 0.0
c1ccc(C[C@@H]2C[C@H]2c2ccccc2)cc1: 0.0